# Conformers, calculated (gas phase, atoms numbered as in the SMILES, hydrogens last, ±0.1 kcal/mol)

## O=C1CC[C@H](F)C[C@@H]1Cc1ccccc1

conformer	shape	ΔE (kcal/mol)
1	C7-C8-C9-C10 64°; C8-C9-C10-C11 77°	0.00
2	C7-C8-C9-C10 62°; C8-C9-C10-C11 -103°	0.47
3	C7-C8-C9-C10 161°; C8-C9-C10-C11 99°	0.54
4	C7-C8-C9-C10 -46°; C8-C9-C10-C11 98°	0.66
5	C7-C8-C9-C10 -50°; C8-C9-C10-C11 -88°	0.69

## FC/N=C/S

conformer	shape	ΔE (kcal/mol)
1	F1-C2-N3-C4 0°; N3-C4-S5-H9 0°	0.00
2	F1-C2-N3-C4 0°; N3-C4-S5-H9 180°	0.67
3	F1-C2-N3-C4 179°; N3-C4-S5-H9 1°	4.11
4	F1-C2-N3-C4 -180°; N3-C4-S5-H9 179°	5.14

## FC/N=C\S

conformer	shape	ΔE (kcal/mol)
1	F1-C2-N3-C4 0°; N3-C4-S5-H9 -180°	0.00
2	F1-C2-N3-C4 0°; N3-C4-S5-H9 0°	0.85

## CC(=O)N[C@]1(N)[C@H](C(=O)O)OC[C@H]1S(N)(=O)=O

conformer	shape	ΔE (kcal/mol)
1	C1-C2-N4-C5 166°; C2-N4-C5-N6 -69°; N4-C5-N6-H22 -58°; C5-C7-C8-O9 48°; C7-C8-O10-H25 3°; hydrogen bond N4-H···O9 2.27 Å; hydrogen bond N6-H···O16 2.18 Å; hydrogen bond O10-H···O11 1.95 Å; hydrogen bond N15-H···N6 2.25 Å	0.00
2	C1-C2-N4-C5 -174°; C2-N4-C5-N6 58°; N4-C5-N6-H22 -165°; C5-C7-C8-O9 -80°; C7-C8-O10-H25 -178°; hydrogen bond N4-H···O17 2.14 Å; hydrogen bond N6-H···O3 2.20 Å; hydrogen bond N15-H···N6 2.13 Å	0.13
3	C1-C2-N4-C5 -168°; C2-N4-C5-N6 65°; N4-C5-N6-H22 40°; C5-C7-C8-O9 -86°; C7-C8-O10-H25 -11°; hydrogen bond O10-H···O3 1.87 Å; hydrogen bond N15-H···N6 2.19 Å	0.21
4	C1-C2-N4-C5 -176°; C2-N4-C5-N6 -57°; N4-C5-N6-H22 40°; C5-C7-C8-O9 -90°; C7-C8-O10-H25 -177°; hydrogen bond N6-H···O3 2.15 Å; hydrogen bond N15-H···N6 2.20 Å	0.57
5	C1-C2-N4-C5 -169°; C2-N4-C5-N6 67°; N4-C5-N6-H22 172°; C5-C7-C8-O9 -86°; C7-C8-O10-H25 -8°; hydrogen bond O10-H···O3 1.90 Å	1.13

## CC(=O)N[C@]1(N)[C@H](C(=O)O)OC[C@@H]1S(N)(=O)=O

conformer	shape	ΔE (kcal/mol)
1	C1-C2-N4-C5 174°; C2-N4-C5-N6 -53°; N4-C5-N6-H22 -176°; C5-C7-C8-O9 51°; C7-C8-O10-H25 14°; hydrogen bond N4-H···O9 1.93 Å; hydrogen bond N6-H···O3 2.13 Å; hydrogen bond O10-H···O11 1.96 Å	0.00
2	C1-C2-N4-C5 174°; C2-N4-C5-N6 50°; N4-C5-N6-H22 62°; C5-C7-C8-O9 -90°; C7-C8-O10-H25 -171°; hydrogen bond N4-H···O16 2.14 Å; hydrogen bond N6-H···O3 2.15 Å	0.15
3	C1-C2-N4-C5 -180°; C2-N4-C5-N6 -55°; N4-C5-N6-H22 -179°; C5-C7-C8-O9 48°; C7-C8-O10-H25 10°; hydrogen bond N4-H···O9 1.96 Å; hydrogen bond N6-H···O3 2.11 Å; hydrogen bond O10-H···O11 1.91 Å	0.66
4	C1-C2-N4-C5 176°; C2-N4-C5-N6 -48°; N4-C5-N6-H22 63°; C5-C7-C8-O9 58°; C7-C8-O10-H25 178°; hydrogen bond N4-H···O9 2.00 Å; hydrogen bond N6-H···O3 2.10 Å	1.59
5	C1-C2-N4-C5 164°; C2-N4-C5-N6 177°; N4-C5-N6-H22 -78°; C5-C7-C8-O9 76°; C7-C8-O10-H25 12°; hydrogen bond O10-H···O3 1.97 Å; hydrogen bond O10-H···O11 2.21 Å	3.25

## COC(=O)[C@H]1CC[C@@H](S)C1

conformer	shape	ΔE (kcal/mol)
1	C1-O2-C3-O4 2°; O2-C3-C5-C6 94°; C7-C8-S9-H20 87°	0.00
2	C1-O2-C3-O4 1°; O2-C3-C5-C6 82°; C7-C8-S9-H20 66°	0.14
3	C1-O2-C3-O4 -1°; O2-C3-C5-C6 163°; C7-C8-S9-H20 -179°	0.59
4	C1-O2-C3-O4 -1°; O2-C3-C5-C6 169°; C7-C8-S9-H20 -65°	0.67
5	C1-O2-C3-O4 1°; O2-C3-C5-C6 46°; C7-C8-S9-H20 151°	0.70